# Calculated vibrations of C[C@H](Nc1cccc(Cl)c1)[N+](=O)[O-], C8H9ClN2O2 (isolated molecules, harmonic)

Harmonic vibrations (cm^-1): 32, 53, 62, 126, 172, 201, 232, 238, 274, 317, 339, 386, 432, 446, 503, 556, 593, 634, 683, 693, 713, 731, 784, 858, 868, 886, 894, 979, 986, 1012, 1082, 1108, 1124, 1149, 1194, 1228, 1282, 1320, 1334, 1343, 1369, 1391, 1425, 1452, 1501, 1504, 1522, 1552, 1622, 1637, 1652, 3056, 3127, 3146, 3158, 3194, 3195, 3209, 3224, 3598
Zero-point energy: 439 kJ/mol
Entropy at 298.15 K (vibrations below 60 cm^-1 counted as 60): 460.0 J/(mol K)
Rotational constants (GHz): 1.591, 0.342, 0.316